# Calculated conformers (gas phase, atoms numbered as in the SMILES, hydrogens last, from a machine-learned potential, ±0.4 kJ/mol)

## CC(=O)N/C=C/C(=O)Cc1ccccc1

conformer: shape, ΔE (kJ/mol)
1: C1-C2-N4-C5 -178°; C2-N4-C5-C6 179°; C5-C6-C7-O8 -179°; C6-C7-C9-C10 -78°; C7-C9-C10-C11 -57°, 0.0
2: C1-C2-N4-C5 -1°; C2-N4-C5-C6 -179°; C5-C6-C7-O8 3°; C6-C7-C9-C10 -65°; C7-C9-C10-C11 -65°, 2.8
3: C1-C2-N4-C5 -177°; C2-N4-C5-C6 -179°; C5-C6-C7-O8 3°; C6-C7-C9-C10 -62°; C7-C9-C10-C11 115°, 3.8
4: C1-C2-N4-C5 -179°; C2-N4-C5-C6 -180°; C5-C6-C7-O8 2°; C6-C7-C9-C10 -52°; C7-C9-C10-C11 118°, 4.2
5: C1-C2-N4-C5 177°; C2-N4-C5-C6 0°; C5-C6-C7-O8 -1°; C6-C7-C9-C10 -71°; C7-C9-C10-C11 -73°, 6.1

## OB(O)C1=CCC[C@H]1O

1: H10-O1-B2-O3 -174°; O1-B2-O3-H11 2°; O1-B2-C4-C5 -153°; C7-C8-O9-H18 61°; hydrogen bond O1-H···O9 2.12 Å, 0.0
2: H10-O1-B2-O3 0°; O1-B2-O3-H11 -179°; O1-B2-C4-C5 -160°; C7-C8-O9-H18 175°, 6.2
3: H10-O1-B2-O3 -176°; O1-B2-O3-H11 -176°; O1-B2-C4-C5 -147°; C7-C8-O9-H18 61°; hydrogen bond O1-H···O9 2.12 Å, 9.0

18
OB(O)C1=CCC[C@H]1O conformer 1, 0.0 kJ/mol
O -1.51 0.77 -2.27
B -0.55 1.32 -1.47
O -0.17 2.61 -1.67
C 0.09 0.48 -0.33
C 0.63 0.92 0.82
C 1.00 -0.18 1.77
C 0.73 -1.46 0.97
C -0.01 -1.03 -0.31
O -1.39 -1.44 -0.36
H -1.75 -0.11 -1.97
H -0.68 3.02 -2.38
H 0.76 1.97 1.05
H 2.05 -0.10 2.08
H 0.41 -0.11 2.68
H 0.14 -2.20 1.51
H 1.67 -1.94 0.70
H 0.42 -1.49 -1.20
H -1.84 -1.03 0.38

18
OB(O)C1=CCC[C@H]1O conformer 2, 6.2 kJ/mol
O 1.57 0.23 -2.26
B 0.62 0.97 -1.62
O 0.22 2.14 -2.20
C 0.07 0.40 -0.29
C -1.08 0.72 0.33
C -1.37 -0.15 1.52
C -0.06 -0.92 1.72
C 0.71 -0.80 0.40
O 0.51 -1.98 -0.36
H 1.86 0.63 -3.08
H -0.43 2.61 -1.69
H -1.77 1.48 -0.01
H -1.66 0.42 2.40
H -2.21 -0.82 1.29
H 0.52 -0.45 2.51
H -0.20 -1.97 1.98
H 1.78 -0.66 0.57
H 0.93 -1.84 -1.22

18
OB(O)C1=CCC[C@H]1O conformer 3, 9.0 kJ/mol
O -2.37 -0.77 1.52
B -2.10 -0.24 0.30
O -3.17 0.09 -0.47
C -0.61 -0.03 -0.14
C -0.10 0.93 -0.93
C 1.40 0.91 -1.01
C 1.78 -0.37 -0.25
C 0.51 -0.83 0.48
O 0.54 -0.62 1.90
H -1.56 -0.92 2.02
H -2.91 0.40 -1.34
H -0.69 1.69 -1.43
H 1.75 0.90 -2.04
H 1.82 1.82 -0.56
H 2.60 -0.23 0.46
H 2.09 -1.14 -0.96
H 0.37 -1.91 0.39
H 0.64 0.32 2.05

## O=C(O)c1cccc(OP(=O)(O)O)c1

1: O1-C2-O3-H15 0°; O1-C2-C4-C5 179°; C7-C8-O9-P10 58°; C8-O9-P10-O11 -60°; O9-P10-O12-H19 110°, 0.0
2: O1-C2-O3-H15 0°; O1-C2-C4-C5 1°; C7-C8-O9-P10 -120°; C8-O9-P10-O11 -60°; O9-P10-O12-H19 -148°, 0.7
3: O1-C2-O3-H15 0°; O1-C2-C4-C5 -2°; C7-C8-O9-P10 123°; C8-O9-P10-O11 61°; O9-P10-O12-H19 145°, 0.7
4: O1-C2-O3-H15 0°; O1-C2-C4-C5 -178°; C7-C8-O9-P10 -116°; C8-O9-P10-O11 -59°; O9-P10-O12-H19 112°, 2.2
5: O1-C2-O3-H15 0°; O1-C2-C4-C5 -2°; C7-C8-O9-P10 59°; C8-O9-P10-O11 -59°; O9-P10-O12-H19 -50°, 3.1

## C[Si](C)(C)CO[C@H]1CCO[C@H]2NCC[C@H](CO)[C@H]12

1: C1-Si2-C5-O6 -176°; Si2-C5-O6-C7 173°; C5-O6-C7-C8 70°; C14-C15-C16-O17 172°; C15-C16-O17-H44 -23°; hydrogen bond O17-H···O6 2.22 Å, 0.0
2: C1-Si2-C5-O6 177°; Si2-C5-O6-C7 166°; C5-O6-C7-C8 69°; C14-C15-C16-O17 -66°; C15-C16-O17-H44 172°, 7.1
3: C1-Si2-C5-O6 69°; Si2-C5-O6-C7 -175°; C5-O6-C7-C8 -63°; C14-C15-C16-O17 155°; C15-C16-O17-H44 35°; hydrogen bond O17-H···O6 1.80 Å, 7.3
4: C1-Si2-C5-O6 58°; Si2-C5-O6-C7 175°; C5-O6-C7-C8 140°; C14-C15-C16-O17 72°; C15-C16-O17-H44 -168°, 10.3
5: C1-Si2-C5-O6 -57°; Si2-C5-O6-C7 -169°; C5-O6-C7-C8 -59°; C14-C15-C16-O17 -66°; C15-C16-O17-H44 176°, 13.1

## C[Si](C)(C)CO[C@H]1CCO[C@H]2NCC[C@H](CO)[C@@H]12

1: C1-Si2-C5-O6 67°; Si2-C5-O6-C7 178°; C5-O6-C7-C8 77°; C14-C15-C16-O17 157°; C15-C16-O17-H44 67°; O6 on C7 equatorial; N12 on C11 equatorial; C15 on C18 axial; O10 on C11 axial; C16 on C15 equatorial; C7 on C18 equatorial; hydrogen bond O17-H···O6 1.79 Å, 0.0
2: C1-Si2-C5-O6 176°; Si2-C5-O6-C7 -175°; C5-O6-C7-C8 161°; C14-C15-C16-O17 -64°; C15-C16-O17-H44 -174°; O6 on C7 equatorial; N12 on C11 equatorial; C15 on C18 axial; O10 on C11 axial; C16 on C15 equatorial; C7 on C18 equatorial, 9.2
3: C1-Si2-C5-O6 58°; Si2-C5-O6-C7 172°; C5-O6-C7-C8 72°; C14-C15-C16-O17 53°; C15-C16-O17-H44 74°; O6 on C7 equatorial; N12 on C11 equatorial; C15 on C18 axial; O10 on C11 axial; C16 on C15 equatorial; C7 on C18 equatorial, 16.3
4: C1-Si2-C5-O6 60°; Si2-C5-O6-C7 -171°; C5-O6-C7-C8 79°; C14-C15-C16-O17 172°; C15-C16-O17-H44 82°; O6 on C7 axial; N12 on C11 axial; C15 on C18 equatorial; O10 on C11 equatorial; C16 on C15 axial; C7 on C18 axial; hydrogen bond N12-H···O6 2.20 Å, 19.3
5: C1-Si2-C5-O6 -180°; Si2-C5-O6-C7 -117°; C5-O6-C7-C8 161°; C14-C15-C16-O17 59°; C15-C16-O17-H44 179°, 24.5

## C[Si](C)(C)CO[C@H]1CCO[C@H]2NCC[C@@H](CO)[C@@H]12

1: C1-Si2-C5-O6 -58°; Si2-C5-O6-C7 177°; C5-O6-C7-C8 71°; C14-C15-C16-O17 59°; C15-C16-O17-H44 39°; hydrogen bond O17-H···O10 1.86 Å, 0.0
2: C1-Si2-C5-O6 57°; Si2-C5-O6-C7 104°; C5-O6-C7-C8 79°; C14-C15-C16-O17 58°; C15-C16-O17-H44 40°; hydrogen bond O17-H···O10 1.87 Å, 9.1
3: C1-Si2-C5-O6 61°; Si2-C5-O6-C7 177°; C5-O6-C7-C8 163°; C14-C15-C16-O17 -64°; C15-C16-O17-H44 80°, 13.4
4: C1-Si2-C5-O6 62°; Si2-C5-O6-C7 178°; C5-O6-C7-C8 71°; C14-C15-C16-O17 -60°; C15-C16-O17-H44 -63°, 13.8